Electron affinities of radicals, calculated (isolated molecules, 298.15 K, ±0.02 eV)

radical: anion, electron affinity (eV)
[NH]C(=O)C(=O)B(O)O: [NH-]C(=O)C(=O)B(O)O, 4.090
NC(=O)C(=O)B([O])O: NC(=O)C(=O)B([O-])O, 3.951
[NH]C(=O)C(=O)C(=O)Br: [NH-]C(=O)C(=O)C(=O)Br, 4.111
[NH]C(=O)C(=O)C(=O)C1CCC1: [NH-]C(=O)C(=O)C(=O)C1CCC1, 3.562
NC(=O)C(=O)C(=O)[C]1CCC1: NC(=O)C(=O)C(=O)[C-]1CCC1, 2.700
[NH]C(=O)C(=O)C(=O)CO: [NH-]C(=O)C(=O)C(=O)CO, 4.089
NC(=O)C(=O)C(=O)[CH]O: NC(=O)C(=O)C(=O)[CH-]O, 2.679
[NH]C(=O)C(=O)C=O: [NH-]C(=O)C(=O)C=O, 3.777
[NH]C(=O)C(=O)CC(=O)O: [NH-]C(=O)C(=O)CC(=O)O, 4.321
NC(=O)C(=O)[CH]C(=O)O: NC(=O)C(=O)[CH-]C(=O)O, 3.700
NC(=O)C(=O)CC([O])=O: NC(=O)C(=O)CC(=O)[O-], 4.246